**Deprotonation enthalpy by substituent (computed, gas phase, 298.15 K, ±0.5 kcal/mol)**

| substituent | molecule | product | deprotonation enthalpy (kcal/mol) |
| --- | --- | --- | --- |
| nitro | COc1cc([N+](=O)[O-])n[nH]1 | COc1cc([N+](=O)[O-])n[n-]1 | 330.2 |
| carboxy | COc1cc(C(=O)O)n[nH]1 | COc1cc(C(=O)O)n[n-]1 | 331.6 |
| cyano | COc1cc(C#N)n[nH]1 | COc1cc(C#N)n[n-]1 | 332.7 |
| formyl | COc1cc(C=O)n[nH]1 | COc1cc(C=O)n[n-]1 | 337.0 |
| methylsulfinyl | COc1cc(S(C)=O)n[nH]1 | COc1cc(S(C)=O)n[n-]1 | 337.7 |
| carbamoyl | COc1cc(C(N)=O)n[nH]1 | COc1cc(C(N)=O)n[n-]1 | 339.5 |
| acetoxy | COc1cc(OC(C)=O)n[nH]1 | COc1cc(OC(C)=O)n[n-]1 | 340.7 |
| chloro | COc1cc(Cl)n[nH]1 | COc1cc(Cl)n[n-]1 | 341.8 |
| 2-hydroxyethyl | COc1cc(CCO)n[nH]1 | COc1cc(CCO)n[n-]1 | 342.8 |
| phenyl | COc1cc(-c2ccccc2)n[nH]1 | COc1cc(-c2ccccc2)n[n-]1 | 344.1 |
| methylthio | COc1cc(SC)n[nH]1 | COc1cc(SC)n[n-]1 | 346.2 |
| benzyl | COc1cc(Cc2ccccc2)n[nH]1 | COc1cc(Cc2ccccc2)n[n-]1 | 347.7 |
| aminomethyl | COc1cc(CN)n[nH]1 | COc1cc(CN)n[n-]1 | 348.3 |
| tert-butyl | COc1cc(C(C)(C)C)n[nH]1 | COc1cc(C(C)(C)C)n[n-]1 | 349.9 |
| H | COc1ccn[nH]1 | COc1ccn[n-]1 | 351.2 |